Tautomers, computed (isolated molecules, 298.15 K, machine-learned potential, ±0.4 kcal/mol):

{"tautomer_a": "C=C(O)NN1CCCC1", "tautomer_b": "CC(=O)NN1CCCC1", "delta_h_a_to_b_kcal_per_mol": -21.7, "delta_g_a_to_b_kcal_per_mol": -22.8, "b_at_equilibrium": ">99"}
{"tautomer_a": "CC(O)=NN1CCCC1", "tautomer_b": "CC(=O)NN1CCCC1", "delta_h_a_to_b_kcal_per_mol": -4.1, "delta_g_a_to_b_kcal_per_mol": -5.0, "b_at_equilibrium": ">99"}